Computed conformers of C=CO[C@H](/C=C\B(O)O)B(O)O (gas phase, atoms numbered as in the SMILES, hydrogens last, machine-learned potential, ±0.1 kcal/mol)

{"conformer": "1", "shape": "C1-C2-O3-C4 0°; C2-O3-C4-C5 -73°; O3-C4-C5-C6 157°; C5-C6-B7-O8 19°; C6-B7-O8-H19 -179°; hydrogen bond O11-H···O8 1.90 Å", "delta_e_kcal_per_mol": 0.00}
{"conformer": "2", "shape": "C1-C2-O3-C4 -1°; C2-O3-C4-C5 -168°; O3-C4-C5-C6 151°; C5-C6-B7-O8 36°; C6-B7-O8-H19 9°; hydrogen bond O8-H···O11 1.87 Å", "delta_e_kcal_per_mol": 0.37}
{"conformer": "3", "shape": "C1-C2-O3-C4 -3°; C2-O3-C4-C5 -164°; O3-C4-C5-C6 153°; C5-C6-B7-O8 -162°; C6-B7-O8-H19 2°; hydrogen bond O11-H···O9 1.91 Å", "delta_e_kcal_per_mol": 1.10}
{"conformer": "4", "shape": "C1-C2-O3-C4 2°; C2-O3-C4-C5 -73°; O3-C4-C5-C6 155°; C5-C6-B7-O8 -164°; C6-B7-O8-H19 -178°; hydrogen bond O11-H···O9 1.90 Å", "delta_e_kcal_per_mol": 5.22}
{"conformer": "5", "shape": "C1-C2-O3-C4 8°; C2-O3-C4-C5 -82°; O3-C4-C5-C6 -20°; C5-C6-B7-O8 89°; C6-B7-O8-H19 -12°", "delta_e_kcal_per_mol": 9.48}